Computed enthalpies of homolysis (gas phase, 298.15 K, machine-learned potential, ±3 kJ/mol)

**CC(=O)NCC(=O)Nc1cccc(C(C)C)c1**

bond	radicals formed	enthalpy of homolysis (kJ/mol)
C-C	C[CH]c1cccc(NC(=O)CNC(C)=O)c1 + methyl radical, [CH3]	321
C-C	[CH2]NC(C)=O + CC(C)c1cccc(N[C]=O)c1	350
C-H	CC(=O)N[CH]C(=O)Nc1cccc(C(C)C)c1 + hydrogen atom, [H]	357
C-H	C[C](C)c1cccc(NC(=O)CNC(C)=O)c1 + hydrogen atom, [H]	364
C-N	CC(=O)NC[C]=O + CC(C)c1cccc([NH])c1	367
C-C	methyl radical, [CH3] + CC(C)c1cccc(NC(=O)CN[C]=O)c1	381
C-N	CC([NH])=O + [CH2]C(=O)Nc1cccc(C(C)C)c1	396
C-N	acetyl radical, C[C]=O + CC(C)c1cccc(NC(=O)C[NH])c1	403
C-H	[CH2]C(=O)NCC(=O)Nc1cccc(C(C)C)c1 + hydrogen atom, [H]	412
N-H	CC(=O)NCC(=O)[N]c1cccc(C(C)C)c1 + hydrogen atom, [H]	419
C-C	CC(=O)NCC(=O)Nc1c[c]ccc1 + isopropyl radical, C[CH]C	422
C-H	[CH2]C(C)c1cccc(NC(=O)CNC(C)=O)c1 + hydrogen atom, [H]	426
N-H	CC(=O)[N]CC(=O)Nc1cccc(C(C)C)c1 + hydrogen atom, [H]	454
C-H	CC(=O)NCC(=O)Nc1[c]c(C(C)C)ccc1 + hydrogen atom, [H]	470
C-H	CC(=O)NCC(=O)Nc1c[c]cc(C(C)C)c1 + hydrogen atom, [H]	471
C-H	CC(=O)NCC(=O)Nc1cc[c]c(C(C)C)c1 + hydrogen atom, [H]	472
C-N	CC(=O)NCC([NH])=O + CC(C)c1c[c]ccc1	473
C-H	CC(=O)NCC(=O)Nc1[c]ccc(C(C)C)c1 + hydrogen atom, [H]	477

**CC(=O)NCC(=O)Nc1cccc(C(N)=O)c1**

bond	radicals formed	enthalpy of homolysis (kJ/mol)
C-C	[CH2]NC(C)=O + NC(=O)c1cccc(N[C]=O)c1	353
C-H	CC(=O)N[CH]C(=O)Nc1cccc(C(N)=O)c1 + hydrogen atom, [H]	358
C-N	CC(=O)NC[C]=O + [NH]c1cccc(C(N)=O)c1	371
C-C	methyl radical, [CH3] + NC(=O)c1cccc(NC(=O)CN[C]=O)c1	383
C-N	CC([NH])=O + [CH2]C(=O)Nc1cccc(C(N)=O)c1	396
C-N	acetyl radical, C[C]=O + [NH]CC(=O)Nc1cccc(C(N)=O)c1	405
C-H	[CH2]C(=O)NCC(=O)Nc1cccc(C(N)=O)c1 + hydrogen atom, [H]	412
C-N	CC(=O)NCC(=O)Nc1cccc([C]=O)c1 + amino radical, [NH2]	413
N-H	CC(=O)NCC(=O)[N]c1cccc(C(N)=O)c1 + hydrogen atom, [H]	417
C-C	CC(=O)NCC(=O)Nc1c[c]ccc1 + N[C]=O	424
N-H	CC(=O)[N]CC(=O)Nc1cccc(C(N)=O)c1 + hydrogen atom, [H]	455
C-H	CC(=O)NCC(=O)Nc1[c]c(C(N)=O)ccc1 + hydrogen atom, [H]	461
N-H	CC(=O)NCC(=O)Nc1cccc(C([NH])=O)c1 + hydrogen atom, [H]	465
C-H	CC(=O)NCC(=O)Nc1cc[c]c(C(N)=O)c1 + hydrogen atom, [H]	469
C-H	CC(=O)NCC(=O)Nc1c[c]cc(C(N)=O)c1 + hydrogen atom, [H]	472
C-H	CC(=O)NCC(=O)Nc1[c]ccc(C(N)=O)c1 + hydrogen atom, [H]	476
C-N	CC(=O)NCC([NH])=O + NC(=O)c1c[c]ccc1	477

**CC(=O)NCC(=O)Nc1cccc(C)c1**

bond	radicals formed	enthalpy of homolysis (kJ/mol)
C-C	[CH2]NC(C)=O + Cc1cccc(N[C]=O)c1	350
C-H	CC(=O)N[CH]C(=O)Nc1cccc(C)c1 + hydrogen atom, [H]	357
C-N	CC(=O)NC[C]=O + Cc1cccc([NH])c1	365
C-H	[CH2]c1cccc(NC(=O)CNC(C)=O)c1 + hydrogen atom, [H]	375
C-C	methyl radical, [CH3] + Cc1cccc(NC(=O)CN[C]=O)c1	382
C-N	CC([NH])=O + [CH2]C(=O)Nc1cccc(C)c1	395
C-N	acetyl radical, C[C]=O + Cc1cccc(NC(=O)C[NH])c1	403
N-H	CC(=O)NCC(=O)[N]c1cccc(C)c1 + hydrogen atom, [H]	408
C-H	[CH2]C(=O)NCC(=O)Nc1cccc(C)c1 + hydrogen atom, [H]	412
C-C	CC(=O)NCC(=O)Nc1c[c]ccc1 + methyl radical, [CH3]	431
N-H	CC(=O)[N]CC(=O)Nc1cccc(C)c1 + hydrogen atom, [H]	454
C-H	CC(=O)NCC(=O)Nc1c[c]cc(C)c1 + hydrogen atom, [H]	471
C-N	CC(=O)NCC([NH])=O + Cc1c[c]ccc1	472
C-H	CC(=O)NCC(=O)Nc1cc[c]c(C)c1 + hydrogen atom, [H]	473
C-H	CC(=O)NCC(=O)Nc1[c]c(C)ccc1 + hydrogen atom, [H]	474
C-H	CC(=O)NCC(=O)Nc1[c]ccc(C)c1 + hydrogen atom, [H]	476

**CC(=O)NCC(=O)Nc1cccc(CN)c1**

bond	radicals formed	enthalpy of homolysis (kJ/mol)
C-N	[CH2]c1cccc(NC(=O)CNC(C)=O)c1 + amino radical, [NH2]	307
C-H	CC(=O)NCC(=O)Nc1cccc([CH]N)c1 + hydrogen atom, [H]	333
C-C	[CH2]NC(C)=O + NCc1cccc(N[C]=O)c1	349
C-H	CC(=O)N[CH]C(=O)Nc1cccc(CN)c1 + hydrogen atom, [H]	358
C-N	CC(=O)NC[C]=O + [NH]c1cccc(CN)c1	366
C-C	methyl radical, [CH3] + NCc1cccc(NC(=O)CN[C]=O)c1	382
C-N	CC([NH])=O + [CH2]C(=O)Nc1cccc(CN)c1	394
C-C	CC(=O)NCC(=O)Nc1c[c]ccc1 + [CH2]N	398
C-N	acetyl radical, C[C]=O + [NH]CC(=O)Nc1cccc(CN)c1	403
N-H	CC(=O)NCC(=O)[N]c1cccc(CN)c1 + hydrogen atom, [H]	409
C-H	[CH2]C(=O)NCC(=O)Nc1cccc(CN)c1 + hydrogen atom, [H]	416
N-H	CC(=O)NCC(=O)Nc1cccc(C[NH])c1 + hydrogen atom, [H]	420
N-H	CC(=O)[N]CC(=O)Nc1cccc(CN)c1 + hydrogen atom, [H]	455
C-H	CC(=O)NCC(=O)Nc1c[c]cc(CN)c1 + hydrogen atom, [H]	471
C-H	CC(=O)NCC(=O)Nc1[c]c(CN)ccc1 + hydrogen atom, [H]	471
C-N	CC(=O)NCC([NH])=O + NCc1c[c]ccc1	473
C-H	CC(=O)NCC(=O)Nc1cc[c]c(CN)c1 + hydrogen atom, [H]	474
C-H	CC(=O)NCC(=O)Nc1[c]ccc(CN)c1 + hydrogen atom, [H]	477

**CC(=O)NCC(=O)Nc1cccc(N)c1**

bond	radicals formed	enthalpy of homolysis (kJ/mol)
C-C	[CH2]NC(C)=O + Nc1cccc(N[C]=O)c1	349
C-H	CC(=O)N[CH]C(=O)Nc1cccc(N)c1 + hydrogen atom, [H]	360
C-N	CC(=O)NC[C]=O + [NH]c1cccc(N)c1	367
N-H	CC(=O)NCC(=O)Nc1cccc([NH])c1 + hydrogen atom, [H]	381
C-C	methyl radical, [CH3] + Nc1cccc(NC(=O)CN[C]=O)c1	381
C-N	CC([NH])=O + [CH2]C(=O)Nc1cccc(N)c1	394
C-N	acetyl radical, C[C]=O + [NH]CC(=O)Nc1cccc(N)c1	402
N-H	CC(=O)NCC(=O)[N]c1cccc(N)c1 + hydrogen atom, [H]	410
C-H	[CH2]C(=O)NCC(=O)Nc1cccc(N)c1 + hydrogen atom, [H]	412
C-N	CC(=O)NCC(=O)Nc1c[c]ccc1 + amino radical, [NH2]	437
N-H	CC(=O)[N]CC(=O)Nc1cccc(N)c1 + hydrogen atom, [H]	454
C-H	CC(=O)NCC(=O)Nc1c[c]cc(N)c1 + hydrogen atom, [H]	471
C-N	CC(=O)NCC([NH])=O + Nc1c[c]ccc1	473
C-H	CC(=O)NCC(=O)Nc1[c]c(N)ccc1 + hydrogen atom, [H]	476
C-H	CC(=O)NCC(=O)Nc1cc[c]c(N)c1 + hydrogen atom, [H]	476
C-H	CC(=O)NCC(=O)Nc1[c]ccc(N)c1 + hydrogen atom, [H]	480

**CC(=O)NCC(=O)Nc1cccc(NC(C)=O)c1**

bond	radicals formed	enthalpy of homolysis (kJ/mol)
C-N	CC(=O)NCC(=O)Nc1cccc([NH])c1 + acetyl radical, C[C]=O	349
C-C	[CH2]NC(C)=O + CC(=O)Nc1cccc(N[C]=O)c1	351
C-H	CC(=O)N[CH]C(=O)Nc1cccc(NC(C)=O)c1 + hydrogen atom, [H]	357
C-C	CC(=O)NCC(=O)Nc1cccc(N[C]=O)c1 + methyl radical, [CH3]	367
C-N	CC(=O)NC[C]=O + CC(=O)Nc1cccc([NH])c1	370
C-C	methyl radical, [CH3] + CC(=O)Nc1cccc(NC(=O)CN[C]=O)c1	382
C-N	CC([NH])=O + [CH2]C(=O)Nc1cccc(NC(C)=O)c1	395
C-N	acetyl radical, C[C]=O + CC(=O)Nc1cccc(NC(=O)C[NH])c1	404
N-H	CC(=O)[N]c1cccc(NC(=O)CNC(C)=O)c1 + hydrogen atom, [H]	405
C-H	[CH2]C(=O)Nc1cccc(NC(=O)CNC(C)=O)c1 + hydrogen atom, [H]	409
C-H	[CH2]C(=O)NCC(=O)Nc1cccc(NC(C)=O)c1 + hydrogen atom, [H]	412
N-H	CC(=O)NCC(=O)[N]c1cccc(NC(C)=O)c1 + hydrogen atom, [H]	413
N-H	CC(=O)[N]CC(=O)Nc1cccc(NC(C)=O)c1 + hydrogen atom, [H]	455
C-N	CC(=O)NCC(=O)Nc1c[c]ccc1 + CC([NH])=O	462
C-H	CC(=O)NCC(=O)Nc1c[c]cc(NC(C)=O)c1 + hydrogen atom, [H]	471
C-H	CC(=O)NCC(=O)Nc1[c]c(NC(C)=O)ccc1 + hydrogen atom, [H]	474
C-N	CC(=O)NCC([NH])=O + CC(=O)Nc1c[c]ccc1	476
C-H	CC(=O)NCC(=O)Nc1cc[c]c(NC(C)=O)c1 + hydrogen atom, [H]	477
C-H	CC(=O)NCC(=O)Nc1[c]ccc(NC(C)=O)c1 + hydrogen atom, [H]	479

**CC(=O)NCC(=O)Nc1cccc(S(C)(=O)=O)c1**

bond	radicals formed	enthalpy of homolysis (kJ/mol)
C-S	CC(=O)NCC(=O)Nc1cccc([S](=O)=O)c1 + methyl radical, [CH3]	300
C-S	CC(=O)NCC(=O)Nc1c[c]ccc1 + C[S](=O)=O	348
C-C	[CH2]NC(C)=O + CS(=O)(=O)c1cccc(N[C]=O)c1	355
C-H	CC(=O)N[CH]C(=O)Nc1cccc(S(C)(=O)=O)c1 + hydrogen atom, [H]	359
C-N	CC(=O)NC[C]=O + CS(=O)(=O)c1cccc([NH])c1	373
C-C	methyl radical, [CH3] + CS(=O)(=O)c1cccc(NC(=O)CN[C]=O)c1	385
C-N	CC([NH])=O + [CH2]C(=O)Nc1cccc(S(C)(=O)=O)c1	399
C-N	acetyl radical, C[C]=O + CS(=O)(=O)c1cccc(NC(=O)C[NH])c1	404
C-H	[CH2]C(=O)NCC(=O)Nc1cccc(S(C)(=O)=O)c1 + hydrogen atom, [H]	412
N-H	CC(=O)NCC(=O)[N]c1cccc(S(C)(=O)=O)c1 + hydrogen atom, [H]	420
C-H	[CH2]S(=O)(=O)c1cccc(NC(=O)CNC(C)=O)c1 + hydrogen atom, [H]	436
N-H	CC(=O)[N]CC(=O)Nc1cccc(S(C)(=O)=O)c1 + hydrogen atom, [H]	456
C-H	CC(=O)NCC(=O)Nc1c[c]cc(S(C)(=O)=O)c1 + hydrogen atom, [H]	472
C-H	CC(=O)NCC(=O)Nc1[c]ccc(S(C)(=O)=O)c1 + hydrogen atom, [H]	475
C-N	CC(=O)NCC([NH])=O + CS(=O)(=O)c1c[c]ccc1	476
C-H	CC(=O)NCC(=O)Nc1[c]c(S(C)(=O)=O)ccc1 + hydrogen atom, [H]	477
C-H	CC(=O)NCC(=O)Nc1cc[c]c(S(C)(=O)=O)c1 + hydrogen atom, [H]	481

**CC(=O)Nc1cccc(NC(=O)CC(C)(C)C)c1**

bond	radicals formed	enthalpy of homolysis (kJ/mol)
C-C	[CH2]C(=O)Nc1cccc(NC(C)=O)c1 + tert-butyl radical, C[C](C)C	347
C-N	CC(=O)Nc1cccc([NH])c1 + CC(C)(C)C[C]=O	351
C-N	acetyl radical, C[C]=O + CC(C)(C)CC(=O)Nc1cccc([NH])c1	351
C-C	C[C](C)CC(=O)Nc1cccc(NC(C)=O)c1 + methyl radical, [CH3]	364
C-C	CC(=O)Nc1cccc(N[C]=O)c1 + [CH2]C(C)(C)C	367
C-C	methyl radical, [CH3] + CC(C)(C)CC(=O)Nc1cccc(N[C]=O)c1	368
C-H	CC(=O)Nc1cccc(NC(=O)[CH]C(C)(C)C)c1 + hydrogen atom, [H]	395
N-H	CC(=O)[N]c1cccc(NC(=O)CC(C)(C)C)c1 + hydrogen atom, [H]	406
C-H	[CH2]C(=O)Nc1cccc(NC(=O)CC(C)(C)C)c1 + hydrogen atom, [H]	410
N-H	CC(=O)Nc1cccc([N]C(=O)CC(C)(C)C)c1 + hydrogen atom, [H]	418
C-H	[CH2]C(C)(C)CC(=O)Nc1cccc(NC(C)=O)c1 + hydrogen atom, [H]	429
C-N	CC([NH])=O + CC(C)(C)CC(=O)Nc1c[c]ccc1	463
C-N	CC(=O)Nc1c[c]ccc1 + CC(C)(C)CC([NH])=O	465
C-H	CC(=O)Nc1c[c]cc(NC(=O)CC(C)(C)C)c1 + hydrogen atom, [H]	472
C-H	CC(=O)Nc1[c]c(NC(=O)CC(C)(C)C)ccc1 + hydrogen atom, [H]	473
C-H	CC(=O)Nc1cc[c]c(NC(=O)CC(C)(C)C)c1 + hydrogen atom, [H]	476
C-H	CC(=O)Nc1[c]ccc(NC(=O)CC(C)(C)C)c1 + hydrogen atom, [H]	476